A relaxed molecule: calculated positions (Å); atoms in the order of the SMILES, hydrogens last

C/C=C\C(=O)C[Si](C)(C)C

atom,x (Å),y (Å),z (Å)
C1,1.292,-0.008,-3.876
C2,0.978,-1.073,-2.879
C3,0.290,-0.956,-1.734
C4,-0.318,0.290,-1.203
O5,-0.007,1.401,-1.602
C6,-1.311,0.115,-0.094
Si7,-0.479,0.220,1.607
C8,0.838,-1.097,1.743
C9,0.280,1.911,1.790
C10,-1.796,-0.060,2.899
H11,2.354,0.239,-3.823
H12,1.102,-0.376,-4.884
H13,0.728,0.900,-3.695
H14,1.342,-2.067,-3.123
H15,0.127,-1.848,-1.141
H16,-1.831,-0.841,-0.172
H17,-2.036,0.928,-0.143
H18,1.601,-0.978,0.973
H19,0.414,-2.097,1.644
H20,1.333,-1.043,2.713
H21,0.778,2.008,2.755
H22,-0.480,2.692,1.721
H23,1.011,2.095,1.004
H24,-1.377,0.028,3.902
H25,-2.237,-1.054,2.809
H26,-2.600,0.673,2.809

Bonds of each atom but hydrogen, with their lengths:
C1: C2 1.492, H11 1.092, H12 1.090, H13 1.084
C2: C1 1.492, C3 1.341, H14 1.086
C3: C2 1.341, C4 1.485, H15 1.083
C4: C3 1.485, O5 1.221, C6 1.499
O5: C4 1.221
C6: C4 1.499, Si7 1.896, H16 1.091, H17 1.090
Si7: C6 1.896, C8 1.867, C9 1.863, C10 1.866
C8: Si7 1.867, H18 1.091, H19 1.091, H20 1.090
C9: Si7 1.863, H21 1.090, H22 1.092, H23 1.089
C10: Si7 1.866, H24 1.091, H25 1.091, H26 1.092

Double bonds: C2=C3, C4=O5